Calculated positions (Å), a relaxed molecule. Atoms in the order of the SMILES, hydrogens last

Positions:
F1 -0.16 0.19 2.48
C2 -0.99 0.71 1.56
F3 -1.85 -0.27 1.22
F4 -1.70 1.66 2.16
C5 -0.24 1.25 0.39
C6 -0.82 1.18 -0.99
C7 0.39 0.37 -0.65
C8 0.33 -1.12 -0.59
C9 1.54 -1.90 -0.35
O10 0.99 -1.78 -1.67
H11 0.31 2.15 0.66
H12 -1.75 0.63 -1.10
H13 -0.71 2.04 -1.63
H14 1.34 0.73 -1.03
H15 -0.62 -1.56 -0.33
H16 1.46 -2.89 0.09
H17 2.48 -1.39 -0.20

SMILES: FC(F)(F)[C@@H]1C[C@@H]1[C@@H]1CO1